Conformers, calculated (isolated molecules, atoms numbered as in the SMILES, hydrogens last, ±0.1 kcal/mol):

**COc1ccc([C@@H](O)C(=O)C[C@H]2CO2)cc1**

| conformer | shape | energy above the lowest (kcal/mol) |
| --- | --- | --- |
| 1 | C1-O2-C3-C4 180°; C5-C6-C7-O8 141°; C6-C7-O8-H23 124°; C6-C7-C9-O10 -121°; C7-C9-C11-C12 76°; hydrogen bond O8-H···O10 1.97 Å | 0.00 |
| 2 | C1-O2-C3-C4 0°; C5-C6-C7-O8 137°; C6-C7-O8-H23 123°; C6-C7-C9-O10 -121°; C7-C9-C11-C12 76°; hydrogen bond O8-H···O10 1.97 Å | 0.05 |
| 3 | C1-O2-C3-C4 0°; C5-C6-C7-O8 171°; C6-C7-O8-H23 166°; C6-C7-C9-O10 95°; C7-C9-C11-C12 -97°; hydrogen bond O8-H···O14 1.98 Å | 0.52 |
| 4 | C1-O2-C3-C4 0°; C5-C6-C7-O8 -50°; C6-C7-O8-H23 129°; C6-C7-C9-O10 -126°; C7-C9-C11-C12 147°; hydrogen bond O8-H···O10 1.98 Å | 0.76 |

**COc1ccc([C@@H](O)C(=O)CF)cc1**

| conformer | shape | energy above the lowest (kcal/mol) |
| --- | --- | --- |
| 1 | C1-O2-C3-C4 179°; C5-C6-C7-O8 -45°; C6-C7-O8-H21 113°; C6-C7-C9-O10 -112°; C7-C9-C11-F12 25°; hydrogen bond O8-H···O10 2.01 Å | 0.00 |
| 2 | C1-O2-C3-C4 0°; C5-C6-C7-O8 132°; C6-C7-O8-H21 131°; C6-C7-C9-O10 -129°; C7-C9-C11-F12 169°; hydrogen bond O8-H···O10 2.00 Å | 1.25 |
| 3 | C1-O2-C3-C4 -180°; C5-C6-C7-O8 136°; C6-C7-O8-H21 132°; C6-C7-C9-O10 -129°; C7-C9-C11-F12 169°; hydrogen bond O8-H···O10 2.00 Å | 1.28 |

**COc1ccc([C@@H](O)C(=O)CSC)cc1**

| conformer | shape | energy above the lowest (kcal/mol) |
| --- | --- | --- |
| 1 | C1-O2-C3-C4 1°; C5-C6-C7-O8 132°; C6-C7-O8-H22 120°; C6-C7-C9-O10 -118°; C7-C9-C11-S12 84°; hydrogen bond O8-H···O10 1.98 Å | 0.00 |
| 2 | C1-O2-C3-C4 1°; C5-C6-C7-O8 -44°; C6-C7-O8-H22 121°; C6-C7-C9-O10 -119°; C7-C9-C11-S12 82°; hydrogen bond O8-H···O10 1.97 Å | 0.03 |
| 3 | C1-O2-C3-C4 179°; C5-C6-C7-O8 -45°; C6-C7-O8-H22 125°; C6-C7-C9-O10 -124°; C7-C9-C11-S12 73°; hydrogen bond O8-H···O10 1.97 Å | 0.10 |
| 4 | C1-O2-C3-C4 -179°; C5-C6-C7-O8 -42°; C6-C7-O8-H22 128°; C6-C7-C9-O10 -125°; C7-C9-C11-S12 -96°; hydrogen bond O8-H···O10 1.97 Å | 1.30 |
| 5 | C1-O2-C3-C4 0°; C5-C6-C7-O8 132°; C6-C7-O8-H22 128°; C6-C7-C9-O10 -126°; C7-C9-C11-S12 172°; hydrogen bond O8-H···O10 1.98 Å | 2.40 |